**Interaction energies, calculated (gas phase, molecules kept rigid in the shapes that they have in contact, zero with the same shapes far apart, from a machine-learned potential, ±0.4 kJ/mol)**

C/N=N/CS and chlorobenzene, Clc1ccccc1, S···C

distance (Å): energy (kJ/mol)
- 3.65: -12.8
- 3.85: -16.3
- 4.05: -17.1
- 4.25: -16.6
- 4.45: -15.4
- 4.75: -13.1
- 5.05: -10.8
- 5.55: -7.7
- 6.05: -5.3
- 7.05: -2.5
- 8.05: -1.2
- 10.05: -0.4

N-methylacetamide, CNC(C)=O and toluene, Cc1ccccc1, N···C

- 3.15: -13.9
- 3.35: -22.4
- 3.55: -24.4
- 3.75: -23.2
- 3.95: -20.7
- 4.25: -16.5
- 4.55: -12.7
- 5.05: -8.1
- 5.55: -5.3
- 6.55: -2.4
- 7.55: -1.3
- 9.55: -0.4

C/C=N/O and ethane, CC, C···C

- 3.03: -2.8
- 3.23: -7.5
- 3.43: -8.6
- 3.63: -8.0
- 3.83: -6.9
- 4.13: -5.1
- 4.43: -3.6
- 4.93: -2.0
- 5.43: -1.1
- 6.43: -0.4
- 7.43: -0.2
- 9.43: 0.0

C#C[C@@H](Br)CCl and chlorobenzene, Clc1ccccc1, Br···Cl

- 3.71: -11.8
- 3.91: -19.5
- 4.11: -21.4
- 4.31: -20.4
- 4.51: -18.1
- 4.81: -14.4
- 5.11: -11.0
- 5.61: -6.8
- 6.11: -4.2
- 7.11: -1.7
- 8.11: -0.8
- 10.11: -0.2

N#CNC(N)=O and ethanol, CCO, H···O

- 1.42: -21.2
- 1.62: -46.9
- 1.82: -52.5
- 2.02: -49.5
- 2.22: -43.2
- 2.52: -33.0
- 2.82: -24.3
- 3.32: -14.3
- 3.82: -8.5
- 4.82: -3.3
- 5.82: -1.5
- 7.82: -0.4

CC[SiH2]P(C)C and furan, c1ccoc1, P···C

- 3.38: -9.4
- 3.58: -15.2
- 3.78: -16.5
- 3.98: -15.8
- 4.18: -14.0
- 4.48: -11.1
- 4.78: -8.4
- 5.28: -5.2
- 5.78: -3.2
- 6.78: -1.3
- 7.78: -0.6
- 9.78: -0.2